**Interaction energies, computed (gas phase, molecules kept rigid in the shapes that they have in contact, zero with the same shapes far apart, from a machine-learned potential, ±0.004 eV)**

**OB(O)[C@@H]1CO1 and C (methane), B···C**

{"distance_angstrom": 3.05, "energy_ev": -0.022}
{"distance_angstrom": 3.25, "energy_ev": -0.063}
{"distance_angstrom": 3.45, "energy_ev": -0.073}
{"distance_angstrom": 3.65, "energy_ev": -0.068}
{"distance_angstrom": 3.85, "energy_ev": -0.058}
{"distance_angstrom": 4.15, "energy_ev": -0.042}
{"distance_angstrom": 4.45, "energy_ev": -0.029}
{"distance_angstrom": 4.95, "energy_ev": -0.016}
{"distance_angstrom": 5.45, "energy_ev": -0.008}
{"distance_angstrom": 6.45, "energy_ev": -0.003}
{"distance_angstrom": 7.45, "energy_ev": -0.001}
{"distance_angstrom": 9.45, "energy_ev": 0.000}

**CO (methanol) and CSSC (dimethyl disulfide), H···S**

{"distance_angstrom": 2.04, "energy_ev": -0.101}
{"distance_angstrom": 2.24, "energy_ev": -0.202}
{"distance_angstrom": 2.44, "energy_ev": -0.225}
{"distance_angstrom": 2.64, "energy_ev": -0.213}
{"distance_angstrom": 2.84, "energy_ev": -0.186}
{"distance_angstrom": 3.14, "energy_ev": -0.143}
{"distance_angstrom": 3.44, "energy_ev": -0.105}
{"distance_angstrom": 3.94, "energy_ev": -0.061}
{"distance_angstrom": 4.44, "energy_ev": -0.036}
{"distance_angstrom": 5.44, "energy_ev": -0.014}
{"distance_angstrom": 6.44, "energy_ev": -0.006}
{"distance_angstrom": 8.44, "energy_ev": -0.001}

**CC(=O)[O-] (acetate) and CSC (dimethyl sulfide), O···C**

{"distance_angstrom": 2.88, "energy_ev": -0.438}
{"distance_angstrom": 3.08, "energy_ev": -0.521}
{"distance_angstrom": 3.28, "energy_ev": -0.542}
{"distance_angstrom": 3.48, "energy_ev": -0.529}
{"distance_angstrom": 3.68, "energy_ev": -0.499}
{"distance_angstrom": 3.98, "energy_ev": -0.441}
{"distance_angstrom": 4.28, "energy_ev": -0.382}
{"distance_angstrom": 4.78, "energy_ev": -0.296}
{"distance_angstrom": 5.28, "energy_ev": -0.230}
{"distance_angstrom": 6.28, "energy_ev": -0.146}
{"distance_angstrom": 7.28, "energy_ev": -0.099}
{"distance_angstrom": 9.28, "energy_ev": -0.055}

**C#CBr and CSC (dimethyl sulfide), H···S**

{"distance_angstrom": 2.23, "energy_ev": -0.068}
{"distance_angstrom": 2.43, "energy_ev": -0.143}
{"distance_angstrom": 2.63, "energy_ev": -0.160}
{"distance_angstrom": 2.83, "energy_ev": -0.151}
{"distance_angstrom": 3.03, "energy_ev": -0.132}
{"distance_angstrom": 3.33, "energy_ev": -0.100}
{"distance_angstrom": 3.63, "energy_ev": -0.074}
{"distance_angstrom": 4.13, "energy_ev": -0.044}
{"distance_angstrom": 4.63, "energy_ev": -0.027}
{"distance_angstrom": 5.63, "energy_ev": -0.011}
{"distance_angstrom": 6.63, "energy_ev": -0.005}
{"distance_angstrom": 8.63, "energy_ev": -0.002}

**BCCOC and Cl (hydrogen chloride), O···H**

{"distance_angstrom": 1.34, "energy_ev": -0.102}
{"distance_angstrom": 1.54, "energy_ev": -0.307}
{"distance_angstrom": 1.74, "energy_ev": -0.351}
{"distance_angstrom": 1.94, "energy_ev": -0.327}
{"distance_angstrom": 2.14, "energy_ev": -0.280}
{"distance_angstrom": 2.44, "energy_ev": -0.207}
{"distance_angstrom": 2.74, "energy_ev": -0.147}
{"distance_angstrom": 3.24, "energy_ev": -0.082}
{"distance_angstrom": 3.74, "energy_ev": -0.048}
{"distance_angstrom": 4.74, "energy_ev": -0.018}
{"distance_angstrom": 5.74, "energy_ev": -0.008}
{"distance_angstrom": 7.74, "energy_ev": -0.002}

**C#C/C=C/S and O=c1cccc[nH]1 (2-pyridone), S···O**

{"distance_angstrom": 3.00, "energy_ev": -0.232}
{"distance_angstrom": 3.20, "energy_ev": -0.329}
{"distance_angstrom": 3.40, "energy_ev": -0.352}
{"distance_angstrom": 3.60, "energy_ev": -0.337}
{"distance_angstrom": 3.80, "energy_ev": -0.305}
{"distance_angstrom": 4.10, "energy_ev": -0.248}
{"distance_angstrom": 4.40, "energy_ev": -0.196}
{"distance_angstrom": 4.90, "energy_ev": -0.129}
{"distance_angstrom": 5.40, "energy_ev": -0.085}
{"distance_angstrom": 6.40, "energy_ev": -0.040}
{"distance_angstrom": 7.40, "energy_ev": -0.021}
{"distance_angstrom": 9.40, "energy_ev": -0.007}